Computed conformers (isolated molecules, atoms numbered as in the SMILES, hydrogens last, ±0.1 kcal/mol)

OC[C@@H]1CN[C@H](O)c2cc[nH]c21:

conformer  shape                                                                                     ΔE (kcal/mol)
1          H13-O1-C2-C3 176°; O1-C2-C3-C4 -177°; N5-C6-O7-H21 -98°; hydrogen bond N11-H···O1 2.23 Å  0.00
2          H13-O1-C2-C3 -29°; O1-C2-C3-C4 61°; N5-C6-O7-H21 -69°; hydrogen bond O1-H···N5 1.98 Å     0.42
3          H13-O1-C2-C3 179°; O1-C2-C3-C4 -176°; N5-C6-O7-H21 49°; hydrogen bond N11-H···O1 2.25 Å   1.15
4          H13-O1-C2-C3 -170°; O1-C2-C3-C4 -176°; N5-C6-O7-H21 -63°                                  1.22
5          H13-O1-C2-C3 172°; O1-C2-C3-C4 -69°; N5-C6-O7-H21 -60°                                    2.23

OC[C@@H]1CN[C@@H]2CCCNC[C@@H]2C1:

conformer  shape                                                                                                                      ΔE (kcal/mol)
1          H14-O1-C2-C3 -30°; O1-C2-C3-C4 58°; C2 on C3 axial; C7 on C6 equatorial; C11 on C12 axial; hydrogen bond O1-H···N5 1.95 Å  0.00
2          H14-O1-C2-C3 170°; O1-C2-C3-C4 -68°; C2 on C3 axial; C7 on C6 equatorial; C11 on C12 axial                                 0.60
3          H14-O1-C2-C3 83°; O1-C2-C3-C4 -64°; C2 on C3 axial; C7 on C6 equatorial; C11 on C12 axial                                  0.96
4          H14-O1-C2-C3 180°; O1-C2-C3-C4 -62°; C2 on C3 equatorial; C7 on C6 axial; C11 on C12 equatorial                            1.10
5          H14-O1-C2-C3 65°; O1-C2-C3-C4 178°; C2 on C3 axial; C7 on C6 equatorial; C11 on C12 axial                                  1.13

OC[C@@H]1CN[C@@H]2CCCNC[C@H]2C1:

conformer  shape                                                                                                                            ΔE (kcal/mol)
1          H14-O1-C2-C3 61°; O1-C2-C3-C4 -180°; C2 on C3 axial; C7 on C6 equatorial; C11 on C12 equatorial                                  0.00
2          H14-O1-C2-C3 -178°; O1-C2-C3-C4 57°; C2 on C3 axial; C7 on C6 equatorial; C11 on C12 equatorial                                  0.03
3          H14-O1-C2-C3 -178°; O1-C2-C3-C4 60°; C2 on C3 axial; C7 on C6 equatorial; C11 on C12 equatorial; hydrogen bond N5-H···O1 2.30 Å  2.95
4          H14-O1-C2-C3 -66°; O1-C2-C3-C4 -178°; C2 on C3 axial; C7 on C6 equatorial; C11 on C12 equatorial                                 3.05

OC[C@@H]1CN[C@H]2CCCNC[C@@H]2C1:

conformer  shape                                                                                                  ΔE (kcal/mol)
1          H14-O1-C2-C3 -63°; O1-C2-C3-C4 -61°; C2 on C3 equatorial; C7 on C6 equatorial; C11 on C12 equatorial   0.00
2          H14-O1-C2-C3 -179°; O1-C2-C3-C4 -62°; C2 on C3 equatorial; C7 on C6 equatorial; C11 on C12 equatorial  0.09
3          H14-O1-C2-C3 180°; O1-C2-C3-C4 -176°; C2 on C3 equatorial; C7 on C6 equatorial; C11 on C12 equatorial  0.50
4          H14-O1-C2-C3 -66°; O1-C2-C3-C4 -176°; C2 on C3 equatorial; C7 on C6 equatorial; C11 on C12 equatorial  0.60
5          H14-O1-C2-C3 -20°; O1-C2-C3-C4 59°; hydrogen bond O1-H···N5 2.00 Å                                     1.90

OC[C@@H]1CN[C@@H]2COCO[C@@]12C(F)F:

conformer  shape                                                                                                                   ΔE (kcal/mol)
1          H15-O1-C2-C3 -59°; O1-C2-C3-C4 -176°; O10-C11-C12-F13 46°; N5 on C6 equatorial; C12 on C11 axial; C3 on C11 equatorial  0.00
2          H15-O1-C2-C3 93°; O1-C2-C3-C4 48°; O10-C11-C12-F13 -70°; N5 on C6 equatorial; C12 on C11 axial; C3 on C11 equatorial    0.37
3          H15-O1-C2-C3 -179°; O1-C2-C3-C4 -65°; O10-C11-C12-F13 47°; N5 on C6 equatorial; C12 on C11 axial; C3 on C11 equatorial  0.85
4          H15-O1-C2-C3 -63°; O1-C2-C3-C4 -174°; O10-C11-C12-F13 48°; N5 on C6 equatorial; C12 on C11 axial; C3 on C11 equatorial  1.75
5          H15-O1-C2-C3 159°; O1-C2-C3-C4 44°; O10-C11-C12-F13 40°; N5 on C6 equatorial; C12 on C11 axial; C3 on C11 equatorial    1.91

OC[C@@H]1CN[C@@H]2NCNC[C@@H](CO[C@@H]3C[C@@H]4CCCN[C@H]4C3)[C@@H]12:

conformer  shape                                                                                                                                                                               ΔE (kcal/mol)
1          H24-O1-C2-C3 -66°; O1-C2-C3-C4 -65°; C10-C11-C12-O13 -73°; C11-C12-O13-C14 172°; C12-O13-C14-C15 -71°; C15 on C16 equatorial; C22 on C21 equatorial                                 0.00
2          H24-O1-C2-C3 65°; O1-C2-C3-C4 -72°; C10-C11-C12-O13 -72°; C11-C12-O13-C14 177°; C12-O13-C14-C15 -165°; C15 on C16 equatorial; C22 on C21 equatorial                                 0.71
3          H24-O1-C2-C3 70°; O1-C2-C3-C4 -169°; C10-C11-C12-O13 -65°; C11-C12-O13-C14 -78°; C12-O13-C14-C15 -70°; C15 on C16 equatorial; C22 on C21 equatorial                                 2.94
4          H24-O1-C2-C3 -63°; O1-C2-C3-C4 66°; C10-C11-C12-O13 -157°; C11-C12-O13-C14 -173°; C12-O13-C14-C15 -71°; C15 on C16 equatorial; C22 on C21 equatorial                                3.28
5          H24-O1-C2-C3 -68°; O1-C2-C3-C4 68°; C10-C11-C12-O13 54°; C11-C12-O13-C14 -178°; C12-O13-C14-C15 68°; C15 on C16 equatorial; C22 on C21 equatorial; hydrogen bond N9-H···O13 2.25 Å  4.06